Reaction enthalpies from bond strengths, computed (gas phase, 298.15 K, bond dissociation enthalpies in kJ/mol, ±2 kJ/mol):

CN(C)CCO[N+](=O)[O-] + [H][H] → CNC + CCO[N+](=O)[O-]
Broken: N-C in CN(C)CCO[N+](=O)[O-] 333.6, H-H in [H][H] 435.4
Formed: N-H in CNC 392.6, C-H in CCO[N+](=O)[O-] 430.8
ΔH = 769.0 - 823.4 = -54.4 kJ/mol

NC(=O)CCO[N+](=O)[O-] + S → NC(=O)CS + CO[N+](=O)[O-]
Broken: C-C in NC(=O)CCO[N+](=O)[O-] 362.9, S-H in S 380.5
Formed: C-S in NC(=O)CS 299.2, C-H in CO[N+](=O)[O-] 419.3
ΔH = 743.4 - 718.5 = 24.9 kJ/mol

O=[N+]([O-])CCO[N+](=O)[O-] + ClCl → O=[N+]([O-])OCCl + O=[N+]([O-])CCl
Broken: C-C in O=[N+]([O-])CCO[N+](=O)[O-] 368.1, Cl-Cl in ClCl 242.0
Formed: C-Cl in O=[N+]([O-])OCCl 343.5, C-Cl in O=[N+]([O-])CCl 322.9
ΔH = 610.1 - 666.4 = -56.3 kJ/mol